Tautomeric equilibria (computed, gas phase, 298.15 K, ±0.6 kcal/mol):

{"tautomer_a": "C=C(O)OC1=CNC(=C(C)C)C=C1", "tautomer_b": "CC(=O)Oc1ccc(C(C)C)nc1", "delta_h_a_to_b_kcal_per_mol": -48.4, "delta_g_a_to_b_kcal_per_mol": -47.8}
{"tautomer_a": "CC(=O)OC1=CNC(=C(C)C)C=C1", "tautomer_b": "CC(=O)Oc1ccc(C(C)C)nc1", "delta_h_a_to_b_kcal_per_mol": -24.4, "delta_g_a_to_b_kcal_per_mol": -23.3}
{"tautomer_a": "C=C(O)Oc1ccc(C(C)C)nc1", "tautomer_b": "CC(=O)Oc1ccc(C(C)C)nc1", "delta_h_a_to_b_kcal_per_mol": -24.6, "delta_g_a_to_b_kcal_per_mol": -25.0}
{"tautomer_a": "COC(O)=C1CCCC(C(C)C)O1", "tautomer_b": "COC(=O)C1CCCC(C(C)C)O1", "delta_h_a_to_b_kcal_per_mol": -27.0, "delta_g_a_to_b_kcal_per_mol": -27.0}